Relaxed molecules: calculated positions (pm); atoms in no particular order

H1: at (-332.4, 148.3, -192.9)
C2: at (-124.7, 199.7, -21.3)
C3: at (151.6, -292.0, 164.6)
H4: at (9.9, 190.8, -337.3)
C5: at (-94.4, -102.0, 207.2)
H6: at (-240.3, 163.6, -343.0)
C7: at (266.9, -353.9, 108.7)
H8: at (445.9, -282.5, 2.8)
C9: at (4.8, 219.1, -232.0)
H10: at (72.7, -345.5, 215.4)
H11: at (-1.1, 327.9, -226.6)
H12: at (-259.0, 302.7, -236.2)
H13: at (97.0, 187.8, -183.2)
H14: at (286.0, -460.0, 111.3)
H15: at (-152.3, 303.7, -6.5)
C16: at (-57.7, -15.3, 89.5)
H17: at (-151.4, -56.1, 286.8)
C18: at (-117.0, 156.0, -164.7)
H19: at (-51.4, -66.4, -5.4)
H20: at (-118.4, -205.2, 187.2)
S21: at (291.6, -103.9, 64.6)
H22: at (-107.7, 173.3, 184.6)
C23: at (150.5, -156.2, 148.9)
C24: at (351.8, -263.7, 51.5)
C25: at (-245.0, 194.5, -238.5)
H26: at (-106.3, 47.5, -169.0)
C27: at (47.9, -58.4, 190.1)
C28: at (-99.1, 126.0, 87.3)
H29: at (81.8, 20.2, 256.4)

Bonds of each atom but hydrogen, with their lengths:
C2: H15 108.6, C18 150.1, C28 133.7
C3: C7 142.3, H10 108.0, C23 136.7
C5: C16 150.7, H17 108.1, H20 107.8, C27 149.8
C7: C3 142.3, H14 107.8, C24 136.4
C9: H4 109.2, H11 109.1, H13 108.9, C18 152.8
C16: C5 150.7, H19 108.0, C27 152.1, C28 147.3
C18: C2 150.1, C9 152.8, C25 152.7, H26 109.1
S21: C23 172.5, C24 171.3
C23: C3 136.7, S21 172.5, C27 147.6
C24: C7 136.4, H8 107.6, S21 171.3
C25: H1 108.9, H6 109.1, H12 109.1, C18 152.7
C27: C5 149.8, C16 152.1, C23 147.6, H29 108.3
C28: C2 133.7, C16 147.3, H22 108.5

Double bond: C2=C28
Aromatic bonds: C3:C7, C3:C23, C7:C24, S21:C23, S21:C24

SMILES: CC(C)/C=C\[C@@H]1C[C@H]1c1cccs1

Atoms in the order of the SMILES: C9, C18, C25, C2, C28, C16, C5, C27, C23, C3, C7, C24, S21

---

C1: at (-2.0, 49.4, -61.1)
C2: at (-94.5, -90.7, 126.6)
C3: at (-120.0, -36.3, -13.9)
C4: at (-242.5, 55.1, -10.5)
C5: at (-146.6, -151.0, -111.3)
C6: at (316.3, 128.0, -24.5)
O7: at (157.9, -134.4, -57.3)
H8: at (-228.0, 137.7, 59.2)
H9: at (-263.0, 96.9, -109.3)
O10: at (209.4, 61.6, 172.1)
H11: at (-235.2, -206.3, -79.9)
H12: at (-9.2, -158.2, 128.1)
H13: at (-164.9, -112.9, -211.8)
H14: at (399.3, 191.6, -52.2)
H15: at (-21.4, 87.3, -162.0)
H16: at (-182.2, -145.3, 161.4)
N17: at (237.1, 73.5, -103.3)
N18: at (309.6, 112.0, 124.5)
O19: at (406.9, 152.9, 185.5)
H20: at (-75.1, -9.4, 196.8)
C21: at (132.7, -17.5, -66.5)
H22: at (-62.6, -220.0, -115.1)
H23: at (-330.4, -1.0, 21.3)
H24: at (8.4, 137.2, 3.0)

Bonds of each atom but hydrogen, with their lengths:
C1: C3 153.3, H15 109.5, C21 150.5, H24 109.2
C2: C3 152.8, H12 108.8, H16 109.0, H20 109.2
C3: C1 153.3, C2 152.8, C4 152.9, C5 152.8
C4: C3 152.9, H8 109.0, H9 109.2, H23 109.0
C5: C3 152.8, H11 109.1, H13 109.0, H22 108.8
C6: H14 108.2, N17 124.3, N18 150.0
O7: C21 119.9
O10: N18 121.8
N17: C6 124.3, C21 143.3
N18: C6 150.0, O10 121.8, O19 121.9
O19: N18 121.9
C21: C1 150.5, O7 119.9, N17 143.3

Double bonds: C6=N17, O7=C21, N18=O19

SMILES: CC(C)(C)CC(=O)/N=C\[N+](=O)[O-]

Atoms in the order of the SMILES: C2, C3, C4, C5, C1, C21, O7, N17, C6, N18, O19, O10